**Deprotonation enthalpies of C#Cc1cc(S(C)(=O)=O)n[nH]1, calculated (gas phase, 298.15 K, machine-learned potential, ±2 kJ/mol)**

ion formed: atom; deprotonation enthalpy (kJ/mol)
C#Cc1cc(S(C)(=O)=O)n[n-]1: N; 1372.3
[C-]#Cc1cc(S(C)(=O)=O)n[nH]1: C; 1484.6
C#Cc1cc(S([CH2-])(=O)=O)n[nH]1: C; 1520.2